Deprotonation enthalpies of NCP, calculated (gas phase, 298.15 K, ±0.016 eV)

ion formed	atom	deprotonation enthalpy (eV)
[NH-]CP	N	16.791